Calculated positions (Å) and forces (meV/Å, ±9), distorted molecules. Atoms in the order of the SMILES, hydrogens last

O=C[C@H](O)/C=C/F

Energy above the relaxed shape: 1455 meV

Positions:
O1 -0.587 -0.308 2.426
C2 0.156 -0.662 1.543
C3 0.547 0.272 0.417
O4 -0.110 1.496 0.561
C5 0.253 -0.383 -0.901
C6 -0.504 -0.051 -1.787
F7 -0.860 -0.466 -2.932
H8 0.582 -1.678 1.518
H9 1.633 0.413 0.500
H10 -0.605 1.438 1.391
H11 0.783 -1.292 -1.154
H12 -1.175 1.041 -1.611

Forces:
O1 45 0 -39
C2 -53 -88 29
C3 -283 309 -126
O4 73 -35 58
C5 5852 -4254 4754
C6 -8424 9813 -2397
F7 244 -2355 -2507
H8 -6 24 -6
H9 -12 -11 -65
H10 -9 0 -31
H11 561 -345 543
H12 2010 -3057 -212

OCC1=C[C@H](Oc2ccccc2)C1

Energy above the relaxed shape: 213 meV

Positions:
O1 -3.574 1.642 -2.013
C2 -2.448 2.551 -1.991
C3 -1.253 1.876 -1.421
C4 -0.006 1.650 -1.862
C5 0.432 0.998 -0.579
O6 0.856 -0.335 -0.772
C7 1.137 -1.068 0.342
C8 1.573 -2.374 0.113
C9 1.876 -3.199 1.183
C10 1.752 -2.735 2.492
C11 1.319 -1.437 2.712
C12 1.007 -0.594 1.644
C13 -1.037 1.197 -0.082
H14 -3.376 0.912 -2.466
H15 -2.231 2.905 -3.002
H16 -2.718 3.414 -1.383
H17 0.523 1.874 -2.777
H18 1.179 1.550 -0.003
H19 1.665 -2.717 -0.907
H20 2.213 -4.209 0.996
H21 1.988 -3.381 3.325
H22 1.215 -1.064 3.721
H23 0.661 0.409 1.839
H24 -1.168 1.821 0.803
H25 -1.566 0.254 0.051

Forces:
O1 -978 5114 2990
C2 -244 -801 -303
C3 6 69 7
C4 26 -9 6
C5 -11 -8 -4
O6 2 -19 4
C7 -6 19 1
C8 7 -9 -16
C9 6 -8 -18
C10 -1 -7 15
C11 -6 33 -12
C12 -1 -19 4
C13 11 13 -12
H14 1454 -4187 -2725
H15 6 20 44
H16 -264 -206 -6
H17 -7 0 8
H18 0 7 1
H19 -2 4 10
H20 -3 9 3
H21 4 -3 3
H22 -1 -5 1
H23 -3 -1 3
H24 3 -9 -2
H25 -1 1 -3